## Conformers, calculated (isolated molecules, atoms numbered as in the SMILES, hydrogens last, machine-learned potential, ±0.4 kJ/mol)

### Cc1cc(Cl)ccc1/C(=C/c1cn[nH]c1)C(=O)Oc1ccccn1

conformer	shape	relative energy (kJ/mol)
1	C7-C8-C9-C10 53°; C9-C10-C11-C12 167°; C8-C9-C16-O17 -144°; C9-C16-O18-C19 38°; C16-O18-C19-C20 -141°	0.00
2	C7-C8-C9-C10 46°; C9-C10-C11-C12 -174°; C8-C9-C16-O17 40°; C9-C16-O18-C19 -176°; C16-O18-C19-C20 -93°	1.82
3	C7-C8-C9-C10 54°; C9-C10-C11-C12 -8°; C8-C9-C16-O17 -149°; C9-C16-O18-C19 -174°; C16-O18-C19-C20 -97°	3.05
4	C7-C8-C9-C10 85°; C9-C10-C11-C12 174°; C8-C9-C16-O17 -41°; C9-C16-O18-C19 174°; C16-O18-C19-C20 98°	7.12
5	C7-C8-C9-C10 73°; C9-C10-C11-C12 -168°; C8-C9-C16-O17 -96°; C9-C16-O18-C19 177°; C16-O18-C19-C20 104°	8.42

### Cc1cc(Cl)ccc1C(=O)O

conformer	shape	relative energy (kJ/mol)
1	C7-C8-C9-O10 -179°; C8-C9-O11-H18 -180°	0.00
2	C7-C8-C9-O10 2°; C8-C9-O11-H18 180°	4.68
3	C7-C8-C9-O10 142°; C8-C9-O11-H18 -8°	23.77
4	C7-C8-C9-O10 -37°; C8-C9-O11-H18 -4°	28.59